**Calculated bond dissociation enthalpies of OCc1ccc(Cl)nc1 (isolated molecules, 298.15 K, ±2 kJ/mol)**

bond,radicals formed,bond dissociation enthalpy (kJ/mol)
C-O,[OH] + [CH2]c1ccc(Cl)nc1,340
C-C,[CH2]O + Clc1cc[c]cn1,421
C-Cl,OCc1cc[c]nc1 + [Cl],389
O-H,[O]Cc1ccc(Cl)nc1 + [H],442
C-H,O[CH]c1ccc(Cl)nc1 + [H],347
C-H,OCc1[c]cc(Cl)nc1 + [H],474
C-H,OCc1c[c]c(Cl)nc1 + [H],479
C-H,OCc1[c]nc(Cl)cc1 + [H],452